Computed geometry (isolated molecules, Å, at the energy minimum):

CS(=O)(=O)/C(=N/O)[C@@]12C[C@](Cl)(Br)[C@@H](C(=O)O)[C@]1(C(=O)O)[N@]2CO, C10H12BrClN2O8S:

35
CS(=O)(=O)/C(=N/O)[C@@]12C[C@](Cl)(Br)[C@@H](C(=O)O)[C@]1(C(=O)O)[N@]2CO
O 1.12 -0.58 -2.82
N -1.78 1.95 0.29
C -0.69 -1.28 1.65
Br 4.11 0.93 0.65
O 1.83 -2.69 2.38
C 1.39 1.24 -0.22
C 1.82 -0.70 1.18
H -3.13 2.56 -2.09
O 2.68 -0.90 3.45
H 1.17 2.30 -0.15
O -0.55 -1.17 2.84
O -0.98 2.39 1.32
H -4.11 1.62 -0.93
H -1.52 3.05 1.76
C -3.55 1.59 -1.85
Cl 1.80 1.75 2.42
H -1.76 -1.72 0.14
H 2.43 -1.26 0.48
C 0.12 0.39 -0.20
H -4.16 1.22 -2.67
S -2.26 0.41 -1.72
C -1.23 1.02 -0.38
H 1.94 1.05 -1.14
N 0.14 -0.96 -0.73
C 1.17 -1.38 -1.69
H 2.19 -1.29 -1.31
C 0.37 -0.80 0.70
H 2.02 -3.09 3.24
C 2.20 0.77 1.00
O -1.47 0.47 -2.92
C 2.14 -1.38 2.50
O -1.80 -1.77 1.11
H 0.97 -2.43 -1.90
O -2.84 -0.84 -1.33
H 0.20 -0.45 -3.08

Rotational constants (GHz): 0.311, 0.149, 0.138

CS(=O)(=O)/C(=N/O)c1ccncc1, C7H8N2O3S:

21
CS(=O)(=O)/C(=N/O)c1ccncc1
C -0.23 0.76 -0.24
H -0.01 -3.40 1.15
C -1.53 1.23 -0.43
S 0.99 -1.75 -0.20
C 0.52 2.57 -1.62
H 1.31 3.12 -2.10
N -0.72 3.03 -1.80
H -2.37 0.73 0.03
O 0.26 -2.17 -1.36
C -1.71 2.36 -1.21
H 1.47 -2.71 1.89
O -1.14 0.29 2.30
H 1.84 1.10 -0.75
H -1.33 -0.05 3.18
N -0.39 -0.73 1.74
H -2.71 2.75 -1.38
H 1.60 -3.83 0.50
C 0.02 -0.45 0.56
O 2.33 -1.25 -0.34
C 0.82 1.44 -0.86
C 1.00 -3.05 0.97

Rotational constants (GHz): 1.243, 0.536, 0.436

CS(=O)(=O)/C(=N\O)c1cnc[nH]1, C5H7N3O3S:

19
CS(=O)(=O)/C(=N\O)c1cnc[nH]1
O -0.97 1.73 -2.23
H 1.52 -1.31 3.69
H 0.48 2.52 -1.70
C -0.46 -0.82 -2.20
H -0.42 -1.66 -1.51
H 1.94 0.51 1.94
H -1.17 -1.00 -3.00
C 0.15 0.84 -0.07
N -0.26 -1.69 2.59
C 0.13 -0.10 1.05
N 1.16 -0.12 1.96
O 1.23 2.62 -1.08
H 0.52 -0.59 -2.60
C 0.87 -1.09 2.86
S -1.07 0.60 -1.35
C -0.74 -1.08 1.46
N 1.10 1.72 -0.07
H -1.68 -1.35 1.02
O -2.33 0.27 -0.75

Rotational constants (GHz): 1.456, 0.656, 0.505